Computed bond lengths and angles of C=CCC[C@](O)(C#N)CC(=O)O (isolated molecules, atoms numbered as in the SMILES, hydrogens last):

bond: length (Å)
C1=C2: 1.332
C2-C3: 1.496
C3-C4: 1.526
C4-C5: 1.526
C5-O6: 1.406
C5-C7: 1.488
C7#N8: 1.156
C5-C9: 1.532
C9-C10: 1.504
C10=O11: 1.207
C10-O12: 1.338

angle: value (degrees)
C1-C2-C3: 124.2
C2-C3-C4: 111.1
C3-C4-C5: 113.4
C4-C5-O6: 107.5
C4-C5-C7: 109.3
C4-C5-C9: 109.9
O6-C5-C7: 110.5
O6-C5-C9: 111.4
C7-C5-C9: 108.3
C5-C7-N8: 178.3
C5-C9-C10: 112.8
C9-C10-O11: 125.1
C9-C10-O12: 112.1
O11-C10-O12: 122.8